Tautomeric equilibria (calculated, isolated molecules, 298.15 K, ±0.4 kcal/mol)

tautomer A,tautomer B,ΔH (A to B) (kcal/mol),ΔG (A to B) (kcal/mol),B at equilibrium (%)
N#CC=C(S)B(O)O,N#CCC(=S)B(O)O,4.1,4.0,<1